Bond dissociation enthalpies (computed, gas phase, 298.15 K, from a machine-learned potential, ±2 kJ/mol)

C#CCC=CS(C)(=O)=O

bond: radicals formed; bond dissociation enthalpy (kJ/mol)
C-H: [C]#CCC=CS(C)(=O)=O + [H]; 560
C-H: C#CCC=[C]S(C)(=O)=O + [H]; 473
C-C: [C]#C + [CH2]C=CS(C)(=O)=O; 463
C-H: C#CC[C]=CS(C)(=O)=O + [H]; 459
C-H: C#CCC=CS([CH2])(=O)=O + [H]; 436
C-C: C#C[CH2] + [CH]=CS(C)(=O)=O; 380
C-S: [CH]=CCC#C + C[S](=O)=O; 346
C-H: C#C[CH]C=CS(C)(=O)=O + [H]; 333
C-S: C#CCC=C[S](=O)=O + [CH3]; 302

C#CCC=CSC

C-H: [C]#CCC=CSC + [H]; 558
C-H: C#CC[C]=CSC + [H]; 460
C-C: [C]#C + [CH2]C=CSC; 446
C-H: C#CCC=[C]SC + [H]; 433
C-H: C#CCC=CS[CH2] + [H]; 392
C-C: C#C[CH2] + [CH]=CSC; 375
C-S: [CH]=CCC#C + C[S]; 358
C-H: C#C[CH]C=CSC + [H]; 317
C-S: C#CCC=C[S] + [CH3]; 279

C(=CC1CC1)CC1CC1

C-C: [CH]=CCC1CC1 + [CH]1CC1; 460
C-H: [CH]1CC1CC=CC1CC1 + [H]; 455
C-H: [C](=CC1CC1)CC1CC1 + [H]; 455
C-H: [CH]1CC1C=CCC1CC1 + [H]; 454
C-H: [C](=CCC1CC1)C1CC1 + [H]; 447
C-H: C(=CC1CC1)C[C]1CC1 + [H]; 446
C-C: [CH]=CC1CC1 + [CH2]C1CC1; 407
C-H: C(=C[C]1CC1)CC1CC1 + [H]; 397
C-H: [CH](C=CC1CC1)C1CC1 + [H]; 346
C-C: [CH2]C=CC1CC1 + [CH]1CC1; 342

C(=CC1CO1)CC1CC1

C-H: [C](=CCC1CC1)C1CO1 + [H]; 461
C-H: [CH]1CC1CC=CC1CO1 + [H]; 456
C-H: [C](=CC1CO1)CC1CC1 + [H]; 454
C-C: [CH]=CCC1CC1 + [CH]1CO1; 453
C-H: C(=CC1CO1)C[C]1CC1 + [H]; 446
C-H: [CH]1OC1C=CCC1CC1 + [H]; 431
C-C: [CH]=CC1CO1 + [CH2]C1CC1; 416
C-H: C(=C[C]1CO1)CC1CC1 + [H]; 393
C-C: [CH2]C=CC1CO1 + [CH]1CC1; 348
C-H: [CH](C=CC1CO1)C1CC1 + [H]; 346

C=C(C)C=CCCl

C-C: C=[C]C + [CH]=CCCl; 479
C-H: [CH]=C(C)C=CCCl + [H]; 472
C-H: C=C(C)C=[C]CCl + [H]; 455
C-H: C=C(C)[C]=CCCl + [H]; 435
C-C: [CH]=CC(=C)C + [CH2]Cl; 417
C-C: C=[C]C=CCCl + [CH3]; 385
C-H: [CH2]C(=C)C=CCCl + [H]; 381
C-H: C=C(C)C=C[CH]Cl + [H]; 335
C-Cl: [CH2]C=CC(=C)C + [Cl]; 273

C=C(C)C=CCN(C)C

C-C: C=[C]C + [CH]=CCN(C)C; 477
C-H: [CH]=C(C)C=CCN(C)C + [H]; 472
C-H: C=C(C)C=[C]CN(C)C + [H]; 459
C-H: C=C(C)[C]=CCN(C)C + [H]; 434
C-C: [CH]=CC(=C)C + [CH2]N(C)C; 391
C-C: C=[C]C=CCN(C)C + [CH3]; 388
C-H: [CH2]N(C)CC=CC(=C)C + [H]; 387
C-H: [CH2]C(=C)C=CCN(C)C + [H]; 380
C-N: C=C(C)C=CC[N]C + [CH3]; 333
C-H: C=C(C)C=C[CH]N(C)C + [H]; 328
C-N: [CH2]C=CC(=C)C + C[N]C; 255

C=C(C)C=CCS

C-C: C=[C]C + [CH]=CCS; 478
C-H: [CH]=C(C)C=CCS + [H]; 471
C-H: C=C(C)C=[C]CS + [H]; 460
C-H: C=C(C)[C]=CCS + [H]; 435
C-C: [CH]=CC(=C)C + [CH2]S; 400
C-C: C=[C]C=CCS + [CH3]; 385
C-H: [CH2]C(=C)C=CCS + [H]; 380
S-H: C=C(C)C=CC[S] + [H]; 367
C-H: C=C(C)C=C[CH]S + [H]; 329
C-S: [CH2]C=CC(=C)C + [SH]; 235

C=C(C)CC=CC(F)F

C-H: C=C(C)CC=[C]C(F)F + [H]; 471
C-H: [CH]=C(C)CC=CC(F)F + [H]; 469
C-H: C=C(C)C[C]=CC(F)F + [H]; 456
C-F: C=C(C)CC=C[CH]F + [F]; 443
C-C: [CH]=CCC(=C)C + F[CH]F; 443
C-C: C=[C]CC=CC(F)F + [CH3]; 419
C-H: C=C(C)CC=C[C](F)F + [H]; 388
C-C: [CH2]C(=C)C + [CH]=CC(F)F; 374
C-H: [CH2]C(=C)CC=CC(F)F + [H]; 372
C-C: C=[C]C + [CH2]C=CC(F)F; 354
C-H: C=C(C)[CH]C=CC(F)F + [H]; 331